# Calculated heats of reaction (gas phase, 298.15 K, ±0.5 kcal/mol)

| reaction | type | ΔH (kcal/mol) | Gibbs energy of reaction (kcal/mol) | log10 K |
| --- | --- | --- | --- | --- |
| C#CCC(N)CF + ClCl ⇌ C#CCC(N)(Cl)CF + Cl | chlorination of a saturated carbon | -33.5 | -32.6 | 23.9 |
| C#CCC(N)CF + C ⇌ C#CCCN + CCF | exchange of groups with methane | 5.2 | 3.0 | -2.2 |
| C#CCC(N)CF + ClCl ⇌ C#CC(Cl)C(N)CF + Cl | chlorination of a saturated carbon | -27.1 | -26.5 | 19.4 |
| C#CCC(N)CF + [H][H] ⇌ C=CCC(N)CF | hydrogenation of the C#C bond to C=C | -39.8 | -31.0 | 22.7 |
| C#CCC(N)CF + C ⇌ C#CCC + NCCF | exchange of groups with methane | 5.9 | 3.7 | -2.7 |
| C#CCC(N)CS + C ⇌ C#CC + CC(N)CS | exchange of groups with methane | 2.3 | 1.1 | -0.8 |
| C#CCC(N)CS + [H][H] ⇌ C=CCC(N)CS | hydrogenation of the C#C bond to C=C | -40.2 | -31.4 | 23.0 |
| C#CCC(N)CS + ClCl ⇌ C#CC(Cl)C(N)CS + Cl | chlorination of a saturated carbon | -26.9 | -26.1 | 19.2 |
| C#CCC(N)CS + C ⇌ C#CCC + NCCS | exchange of groups with methane | 6.5 | 4.3 | -3.1 |
| C#CCC(N)CS + ClCl ⇌ C#CCC(N)(Cl)CS + Cl | chlorination of a saturated carbon | -36.1 | -34.8 | 25.5 |